## Computed tautomeric equilibria (gas phase, 298.15 K, machine-learned potential, ±0.018 eV)

| tautomer A | tautomer B | ΔH (A to B) (eV) | ΔG (A to B) (eV) |
| --- | --- | --- | --- |
| CCC(=S)OCS(C)=O | CC=C(S)OCS(C)=O | 0.462 | 0.477 |
| C#CCC(=O)C1CO1 | C#CCC(O)=C1CO1 | 0.850 | 0.837 |
| C#CCC(=O)C1CO1 | C#CC=C(O)C1CO1 | 0.086 | 0.101 |
| COC(=O)CNCC#N | COC(O)=CNCC#N | 1.130 | 1.124 |
| COc1cccc(O)c1 | COC1=CC=CC(=O)C1 | 0.618 | 0.592 |